# Calculated bond dissociation enthalpies (gas phase, 298.15 K, machine-learned potential, ±1.9 kJ/mol)

## CSC=C(O)CCC#N

| bond | radicals formed | bond dissociation enthalpy (kJ/mol) |
| --- | --- | --- |
| C-S | methyl radical ([CH3]) + N#CCCC(O)=C[S] | 254.3 |
| C-C | [CH2]C(O)=CSC + [CH2]C#N | 296.3 |
| O-H | CSC=C([O])CCC#N + hydrogen atom ([H]) | 326.9 |
| C-H | CSC=C(O)[CH]CC#N + hydrogen atom ([H]) | 374.0 |
| C-S | C[S] + [CH]=C(O)CCC#N | 380.2 |
| C-H | CSC=C(O)C[CH]C#N + hydrogen atom ([H]) | 393.9 |
| C-H | [CH2]SC=C(O)CCC#N + hydrogen atom ([H]) | 399.2 |
| C-H | CS[C]=C(O)CCC#N + hydrogen atom ([H]) | 438.3 |
| C-C | CSC=[C]O + [CH2]CC#N | 450.9 |
| C-O | CSC=[C]CCC#N + hydroxyl radical ([OH]) | 471.8 |
| C-C | [CH2]CC(O)=CSC + [C]#N | 509.8 |

## CC(Cl)CCN

| bond | radicals formed | bond dissociation enthalpy (kJ/mol) |
| --- | --- | --- |
| C-C | [CH2]C(C)Cl + [CH2]N | 345.8 |
| C-Cl | C[CH]CCN + chlorine atom ([Cl]) | 359.5 |
| C-N | [CH2]CC(C)Cl + amino radical ([NH2]) | 360.6 |
| C-C | methyl radical ([CH3]) + NCC[CH]Cl | 371.6 |
| C-C | C[CH]Cl + [CH2]CN | 372.0 |
| C-H | CC(Cl)C[CH]N + hydrogen atom ([H]) | 385.1 |
| C-H | C[C](Cl)CCN + hydrogen atom ([H]) | 402.9 |
| C-H | CC(Cl)[CH]CN + hydrogen atom ([H]) | 413.4 |
| N-H | CC(Cl)CC[NH] + hydrogen atom ([H]) | 414.8 |
| C-H | [CH2]C(Cl)CCN + hydrogen atom ([H]) | 425.6 |